# Spring of single atoms of Mg and O, Mg12O13, computed

Start (Å):
O (3.36, 0.06, -0.03); Mg (2.69, 1.98, 0.47); O (0.82, 3.08, 0.83); Mg (-1.27, 3.13, 1.34); O (-2.96, 1.79, 1.75); Mg (-3.22, -0.29, 2.28); O (-2.49, -2.12, 2.61); Mg (-0.58, -3.34, 3.20); O (1.51, -3.00, 3.56); Mg (2.90, -1.46, 4.07); O (3.31, 0.64, 4.49); Mg (2.31, 2.46, 5.00); O (0.41, 3.34, 5.46); Mg (-1.68, 2.77, 5.93); O (-3.19, 1.21, 6.23); Mg (-3.32, -0.88, 6.77); O (-2.06, -2.75, 7.26); Mg (-0.09, -3.39, 7.75); O (1.93, -2.66, 8.24); Mg (3.19, -0.92, 8.58); O (3.07, 1.21, 9.07); Mg (1.81, 2.84, 9.49); O (-0.28, 3.37, 9.89); Mg (-2.16, 2.45, 10.49); O (-3.34, 0.62, 10.86)

Relaxed: Mg12O13
Energy released: 37.5 eV, ±2%

Relaxed positions (Å):
O (3.37, -1.15, 2.88); Mg (2.83, 0.70, 3.05); O (1.81, 2.24, 3.18); Mg (0.03, 2.74, 3.51); O (-1.77, 2.25, 3.67); Mg (-2.74, 0.68, 4.00); O (-2.66, -1.18, 4.13); Mg (-1.08, -2.15, 4.42); O (0.79, -2.32, 4.44); Mg (2.50, -1.55, 4.69); O (3.01, 0.42, 4.93); Mg (2.05, 2.15, 5.20); O (0.28, 3.01, 5.43); Mg (-1.62, 2.50, 5.65); O (-2.90, 0.98, 5.92); Mg (-2.77, -1.05, 6.15); O (-1.24, -2.13, 6.39); Mg (0.62, -2.32, 6.41); O (2.36, -1.67, 6.71); Mg (2.80, 0.14, 6.85); O (2.14, 1.87, 7.18); Mg (0.47, 2.69, 7.35); O (-1.37, 2.54, 7.67); Mg (-2.66, 1.22, 7.80); O (-3.54, -0.50, 7.96)